Geometry of CP(C)C/C=C\O, C5H11OP (calculated, isolated molecules, Å, at the energy minimum):

18
CP(C)C/C=C\O C5H11OP
H -2.062 -1.743 0.303
H -1.582 1.091 -0.077
H 2.667 -0.646 0.648
C 1.588 -0.771 0.723
C -1.545 -1.357 -1.650
C 1.090 1.997 0.826
H -1.078 0.181 1.340
H -0.367 0.007 -2.284
H 1.297 -0.747 1.774
H 2.147 2.251 0.767
C -1.007 0.219 0.251
H -2.017 -2.257 -2.016
H 1.327 -1.742 0.303
H 0.828 1.802 1.867
P 0.746 0.543 -0.233
C -1.569 -1.039 -0.352
H 0.518 2.852 0.469
O -0.982 -0.642 -2.658

Rotational constants (GHz): 3.654, 1.259, 1.234